Geometry (calculated, gas phase, Å, at the energy minimum)

**CN(C)C[C@@H](O)Cl, C4H10ClNO**

Rotational constants (GHz): 3.581, 1.369, 1.157

17
CN(C)C[C@@H](O)Cl
H -2.0967 0.7983 0.8959
H 0.0679 -0.5735 1.6865
H -1.0514 1.0340 -1.9388
C -0.3445 1.1278 -1.1167
H 0.6610 1.1656 -1.5221
N -0.4885 -0.0236 -0.2319
H 0.5551 -1.6568 -0.7590
H -2.5480 -0.1388 -0.5385
H -0.5467 2.0696 -0.5882
H 2.3197 -1.1422 1.2833
H 0.7778 0.9677 1.1782
O 1.3724 -1.9313 -0.3044
C 0.4981 -0.0348 0.8409
C -1.8455 -0.0837 0.2910
Cl 2.9031 0.2291 -0.5056
H -1.9663 -0.9740 0.9041
C 1.7326 -0.8337 0.4252

**CN(C)C[C@@H](O)c1ccc(F)cc1, C10H14FNO**

Rotational constants (GHz): 2.108, 0.336, 0.325

27
CN(C)C[C@@H](O)c1ccc(F)cc1
H 3.2915 1.2656 2.1713
N 2.2451 0.1311 0.7682
H 0.3784 -0.7420 1.3197
H 0.9626 -1.0824 -0.3195
H 2.8595 -1.6838 1.6947
H -2.7550 -0.7334 -3.5075
C -2.3128 0.1700 0.2186
H 1.6361 1.7965 1.8894
C 3.1495 -1.0010 0.8832
C 0.0776 0.8456 -0.1293
C 0.8945 -0.3103 0.4487
H 1.7427 1.3542 -0.8925
C -1.4007 0.0198 -1.9987
O 0.8194 1.4523 -1.1653
C -3.5266 -0.3376 -0.2303
F -4.8207 -1.1374 -2.0183
C -1.2419 0.3480 -0.6548
H -0.1271 1.5783 0.6603
H 1.9403 0.3423 2.8613
H 3.1602 -1.5583 -0.0511
C -3.6482 -0.6544 -1.5706
C -2.6099 -0.4829 -2.4671
H -2.2043 0.4380 1.2620
C 2.2752 0.9220 1.9886
H -0.5766 0.1787 -2.6782
H 4.1574 -0.6413 1.0834
H -4.3663 -0.4775 0.4336

**CN(C)C[C@@H](O)c1ccccc1, C10H15NO**

Rotational constants (GHz): 2.183, 0.461, 0.440

27
CN(C)C[C@@H](O)c1ccccc1
H 1.1377 -3.1925 -0.6026
C 0.8516 -0.5768 -0.0134
H 3.5354 -2.2738 1.0210
H 0.0198 -2.9930 0.7622
C -0.5147 -0.3252 0.6252
H 0.7307 -0.8382 -1.0756
C 3.0027 -1.5402 0.4180
C -1.6093 3.2472 -0.0603
C -1.0533 2.1392 0.5712
H -1.9449 -0.2453 -1.6597
C -2.3920 1.8445 -1.8498
C -1.1648 0.8767 -0.0049
H 1.6279 -3.6564 1.0401
N 1.5838 -1.5951 0.7273
C 1.0634 -2.9271 0.4623
H 3.2057 -1.7517 -0.6419
H -2.7086 3.9665 -1.7598
H -2.9157 1.7232 -2.7875
H -1.1643 -1.1916 0.4530
H -0.5431 2.2393 1.5178
O -0.3395 -0.1258 2.0112
H 1.4172 0.3550 0.0424
H 0.4248 -0.6726 2.2408
H 3.3904 -0.5512 0.6535
C -2.2761 3.1044 -1.2721
H -1.5226 4.2232 0.3963
C -1.8423 0.7371 -1.2148

**CN(C)C[C@@H](O)c1ccco1, C8H13NO2**

Rotational constants (GHz): 2.646, 0.561, 0.530

24
CN(C)C[C@@H](O)c1ccco1
H -2.3728 0.7229 -1.2335
H -2.8811 -0.9287 -0.8274
C -0.5100 -0.3739 0.3373
H 2.8929 1.7293 0.4599
O 0.1655 1.9257 0.1991
H -0.2181 0.7700 -1.4685
H 4.9326 0.1630 -0.5393
C 3.2785 -0.9136 -1.4390
H -1.7121 -0.6144 2.6556
H -3.7156 0.4713 -0.1219
H -0.5482 -1.3178 -0.2250
H -0.6815 1.8984 0.6665
H -3.3462 -0.2413 2.0947
C -2.3851 -0.6605 1.8020
H 3.6476 -1.7382 -2.0193
C 3.8751 0.0455 -0.6940
C 0.2333 0.6885 -0.4722
H 0.0522 -0.5449 1.2561
C 2.8181 0.8621 -0.1695
N -1.8339 0.1129 0.7016
C -2.7453 0.0886 -0.4322
C 1.6667 0.3294 -0.6424
H -2.5361 -1.7159 1.5330
O 1.9237 -0.7584 -1.4217

**COC(=O)[C@@H](O)CB(O)O, C4H9BO5**

Rotational constants (GHz): 2.726, 0.665, 0.558

19
COC(=O)[C@@H](O)CB(O)O
C 2.6133 -1.3067 -1.6524
H 1.9867 -1.9050 -2.3077
H 0.7385 1.1378 0.8093
C -0.8211 -0.3540 0.7102
H 3.3327 -1.9285 -1.1341
O 0.6948 0.4100 -2.2190
H -0.6414 1.7151 -1.4289
C 0.0567 0.7196 0.0660
H -2.0884 1.9040 0.8723
O 1.8164 -0.7041 -0.6214
C 0.8860 0.1379 -1.0571
H 3.1133 -0.5382 -2.2345
O -0.7246 1.7742 -0.4676
O -2.2224 -0.5900 2.7994
B -1.8608 0.2156 1.7617
O -2.4154 1.4508 1.6595
H -0.1912 -1.1116 1.1758
H -2.8867 -0.1691 3.3501
H -1.3863 -0.8575 -0.0818

**COC(=O)[C@@H](O)CC(F)(F)F, C5H7F3O3**

Rotational constants (GHz): 1.656, 0.832, 0.685

18
COC(=O)[C@@H](O)CC(F)(F)F
H 1.7257 -0.9117 2.1387
H -0.8641 0.8622 -2.3808
C -0.2627 0.5622 -1.5252
F -0.4478 2.7727 -0.6819
C 1.3700 -1.7894 1.6067
H -2.2542 0.6959 0.7709
C -0.4302 -0.6102 0.7224
H 0.5256 -0.1048 -1.8688
H 2.1985 -2.3705 1.2210
C -1.1627 -0.1761 -0.5353
O 0.6143 -1.3867 0.4536
H -1.4844 -1.0940 -1.0367
O -0.7897 -0.2897 1.8268
F 1.2541 2.2974 -1.9077
H 0.7507 -2.3886 2.2679
O -2.2842 0.5833 -0.1877
F 1.1324 1.5453 0.1094
C 0.4087 1.8028 -0.9934